**Isomers, computed (isolated molecules, 298.15 K)**

C14H23F3N2O (±1.3 kJ/mol)

isomer,relative enthalpy (kJ/mol)
OCC[C@@H]1[C@@H](C(F)(F)F)CC[C@@]23CNCC[C@H]2NC[C@@H]13,0
OCC[C@@H]1[C@H](C(F)(F)F)CC[C@]23CNCC[C@H]2NC[C@@H]13,9
OCC[C@@H]1[C@H](C(F)(F)F)CC[C@@]23CNCC[C@@H]2NC[C@H]13,18
OCC[C@@H]1[C@H](C(F)(F)F)CC[C@]23CNCC[C@@H]2NC[C@@H]13,87

C14H13NO2 (±1.1 kJ/mol)

isomer,relative enthalpy (kJ/mol)
O[C@@H](/C=C/c1ccncc1)Oc1ccccc1,0
O[C@@H](/C=C\c1ccncc1)Oc1ccccc1,7

C12H11BrN2 (±3 kJ/mol)

isomer,relative enthalpy (kJ/mol)
Br[C@@H](Cc1ccncc1)c1ccncc1,0
N#CC[C@@H](Br)CCc1ccc(C#N)cc1,2